Conformers of O=C(O)CCC[C@H](Br)CC(=O)O, computed (gas phase, atoms numbered as in the SMILES, hydrogens last, machine-learned potential, ±0.1 kcal/mol)

conformer: shape | ΔE (kcal/mol)
1: O1-C2-O3-H13 1°; O1-C2-C4-C5 -22°; C2-C4-C5-C6 -62°; C4-C5-C6-C7 -58°; C5-C6-C7-Br8 -64° | 0.00
2: O1-C2-O3-H13 1°; O1-C2-C4-C5 9°; C2-C4-C5-C6 68°; C4-C5-C6-C7 175°; C5-C6-C7-Br8 -67° | 0.54
3: O1-C2-O3-H13 -1°; O1-C2-C4-C5 110°; C2-C4-C5-C6 -61°; C4-C5-C6-C7 -177°; C5-C6-C7-Br8 -64° | 1.37
4: O1-C2-O3-H13 0°; O1-C2-C4-C5 1°; C2-C4-C5-C6 -172°; C4-C5-C6-C7 -55°; C5-C6-C7-Br8 -58° | 1.60
5: O1-C2-O3-H13 -6°; O1-C2-C4-C5 92°; C2-C4-C5-C6 -69°; C4-C5-C6-C7 162°; C5-C6-C7-Br8 64° | 1.69